# Isomers of C12H18O2, computed (gas phase, 298.15 K, ±0.6 kcal/mol)

isomer                              ΔH relative to the lowest isomer listed (kcal/mol)
COC(C)(CCc1ccccc1)OC                0.0
COc1cc(OC)cc(C(C)(C)C)c1            1.3
C=CC[C@@H](C=C)C[C@@H](C=C)C(=O)OC  24.3